Computed forces (±0.009 eV/Å), one bond to hydrogen stretched or pressed. Atoms in the order of the SMILES, hydrogens last

molecule                   bond     relaxed length (Å)  length (Å)  force on H, away from its neighbour (eV/Å)  energy above the relaxed shape (eV)
O=C(O)C/C=C\C=C/Oc1ccccc1  C4–H17   1.09                0.97        6.22                                        0.36
CC(=O)C/C=C/C(=O)CCC(=O)O  C10–H23  1.08                1.30        -4.03                                       0.54